Conformers (computed, isolated molecules, atoms numbered as in the SMILES, hydrogens last, ±0.4 kJ/mol)

c1csc(-c2cc([C@H]3CO3)[nH]n2)c1

| conformer | shape | relative energy (kJ/mol) |
| --- | --- | --- |
| 1 | S3-C4-C5-C6 176°; C6-C7-C8-C9 120° | 0.00 |
| 2 | S3-C4-C5-C6 179°; C6-C7-C8-C9 -49° | 8.09 |
| 3 | S3-C4-C5-C6 2°; C6-C7-C8-C9 -48° | 9.97 |

C#CCC(CCl)(OC)OC

| conformer | shape | relative energy (kJ/mol) |
| --- | --- | --- |
| 1 | C2-C3-C4-C5 -62°; C3-C4-C5-Cl6 -65°; C3-C4-O7-C8 175°; C3-C4-O9-C10 53° | 0.00 |
| 2 | C2-C3-C4-C5 52°; C3-C4-C5-Cl6 56°; C3-C4-O7-C8 -180°; C3-C4-O9-C10 56° | 11.13 |
| 3 | C2-C3-C4-C5 168°; C3-C4-C5-Cl6 -68°; C3-C4-O7-C8 175°; C3-C4-O9-C10 61° | 12.05 |
| 4 | C2-C3-C4-C5 68°; C3-C4-C5-Cl6 -167°; C3-C4-O7-C8 -55°; C3-C4-O9-C10 179° | 14.75 |
| 5 | C2-C3-C4-C5 52°; C3-C4-C5-Cl6 163°; C3-C4-O7-C8 178°; C3-C4-O9-C10 61° | 19.50 |

COC(=O)[C@]1(CO)CC[C@@H]2CCCCC[C@H]21

| conformer | shape | relative energy (kJ/mol) |
| --- | --- | --- |
| 1 | C1-O2-C3-O4 1°; O2-C3-C5-C6 -176°; C3-C5-C6-O7 -63°; C5-C6-O7-H22 67°; hydrogen bond O7-H···O4 2.11 Å | 0.00 |
| 2 | C1-O2-C3-O4 -2°; O2-C3-C5-C6 26°; C3-C5-C6-O7 57°; C5-C6-O7-H22 -75° | 8.81 |
| 3 | C1-O2-C3-O4 -2°; O2-C3-C5-C6 -57°; C3-C5-C6-O7 -53°; C5-C6-O7-H22 -59° | 10.73 |
| 4 | C1-O2-C3-O4 1°; O2-C3-C5-C6 -61°; C3-C5-C6-O7 65°; C5-C6-O7-H22 -44° | 12.66 |
| 5 | C1-O2-C3-O4 -1°; O2-C3-C5-C6 163°; C3-C5-C6-O7 -178°; C5-C6-O7-H22 -76° | 13.23 |

COC(=O)[C@]1(CO)CC[C@@H]2CCCCC[C@@H]21

| conformer | shape | relative energy (kJ/mol) |
| --- | --- | --- |
| 1 | C1-O2-C3-O4 2°; O2-C3-C5-C6 -31°; C3-C5-C6-O7 74°; C5-C6-O7-H22 -62° | 0.00 |
| 2 | C1-O2-C3-O4 -2°; O2-C3-C5-C6 165°; C3-C5-C6-O7 -62°; C5-C6-O7-H22 73°; hydrogen bond O7-H···O4 2.28 Å | 8.53 |
| 3 | C1-O2-C3-O4 -2°; O2-C3-C5-C6 138°; C3-C5-C6-O7 67°; C5-C6-O7-H22 -53°; hydrogen bond O7-H···O4 2.01 Å | 10.00 |
| 4 | C1-O2-C3-O4 -3°; O2-C3-C5-C6 135°; C3-C5-C6-O7 69°; C5-C6-O7-H22 -55°; hydrogen bond O7-H···O4 2.01 Å | 10.68 |
| 5 | C1-O2-C3-O4 -1°; O2-C3-C5-C6 173°; C3-C5-C6-O7 -178°; C5-C6-O7-H22 -178° | 14.76 |

C=C[C@H](OC(=O)C[SiH3])N(C)C

| conformer | shape | relative energy (kJ/mol) |
| --- | --- | --- |
| 1 | C1-C2-C3-O4 -8°; C2-C3-O4-C5 132°; C3-O4-C5-O6 -2°; O4-C5-C7-Si8 89°; C2-C3-N9-C10 62° | 0.00 |
| 2 | C1-C2-C3-O4 146°; C2-C3-O4-C5 86°; C3-O4-C5-O6 -3°; O4-C5-C7-Si8 -85°; C2-C3-N9-C10 67° | 4.32 |
| 3 | C1-C2-C3-O4 -113°; C2-C3-O4-C5 90°; C3-O4-C5-O6 3°; O4-C5-C7-Si8 90°; C2-C3-N9-C10 60° | 6.46 |
| 4 | C1-C2-C3-O4 -6°; C2-C3-O4-C5 103°; C3-O4-C5-O6 -2°; O4-C5-C7-Si8 177°; C2-C3-N9-C10 62° | 6.64 |
| 5 | C1-C2-C3-O4 -111°; C2-C3-O4-C5 90°; C3-O4-C5-O6 2°; O4-C5-C7-Si8 -178°; C2-C3-N9-C10 61° | 11.16 |

CC(C)(C)c1ncncc1S(=O)(=O)c1ccccc1

| conformer | shape | relative energy (kJ/mol) |
| --- | --- | --- |
| 1 | C1-C2-C5-N6 -17°; C9-C10-S11-O12 -142°; C10-S11-C14-C15 -48° | 0.00 |
| 2 | C1-C2-C5-N6 -139°; C9-C10-S11-O12 -140°; C10-S11-C14-C15 -47° | 0.06 |
| 3 | C1-C2-C5-N6 142°; C9-C10-S11-O12 -94°; C10-S11-C14-C15 -101° | 2.13 |